**Electron affinities of radicals (computed, gas phase, 298.15 K, ±1.8 kJ/mol)**

radical,anion,electron affinity (kJ/mol)
[NH]N1C=CNC=C1,[NH-]N1C=CNC=C1,27
NN1C=C[N]C=C1,NN1C=C[N-]C=C1,86